Calculated forces (kJ/mol/Å, ±0.9) and positions (Å), distorted molecules. Atoms in the order of the SMILES, hydrogens last

C#CC[C@H]1CC[C@@H](C(=C)C)C1=O

Energy above the relaxed shape: 55.6 kJ/mol

atom Fx Fy Fz x y z
C1 -80.9 -41.5 -44.5 4.145 1.851 0.749
C2 126.2 50.6 92.5 3.193 1.472 0.097
C3 78.7 104.6 -200.1 2.041 1.047 -0.660
C4 -73.0 -287.7 128.3 1.400 -0.148 -0.112
C5 50.4 60.4 -154.8 0.745 -0.064 1.310
C6 -36.8 -172.6 -155.6 -0.259 -1.173 1.363
C7 272.3 -101.1 102.5 -0.936 -1.183 -0.076
C8 -167.1 12.4 -165.4 -2.064 -0.293 -0.261
C9 -191.3 186.7 -102.0 -2.492 0.590 0.624
C10 119.0 73.0 -29.6 -2.797 -0.480 -1.597
C11 -15.9 74.6 -122.0 0.256 -0.720 -0.963
O12 7.1 -18.6 121.0 0.255 -0.711 -2.187
H13 11.2 7.2 0.2 4.962 2.141 1.357
H14 -44.5 -2.9 102.1 2.371 0.882 -1.730
H15 -40.1 22.0 -0.8 1.356 1.883 -0.707
H16 -61.7 56.4 -4.4 2.168 -0.974 -0.072
H17 73.7 4.1 88.0 1.482 -0.131 2.062
H18 -27.9 23.0 31.4 0.284 0.914 1.345
H19 -21.0 10.8 50.8 -1.018 -1.084 2.115
H20 -42.2 116.4 -3.5 0.242 -2.183 1.491
H21 -25.8 3.4 10.1 -1.156 -2.198 -0.414
H22 29.5 10.9 94.6 -1.978 0.797 1.519
H23 154.1 -131.4 63.7 -3.376 1.286 0.342
H24 -30.9 -27.6 2.1 -3.171 -1.490 -1.665
H25 -87.4 3.1 103.2 -2.065 -0.376 -2.462
H26 24.5 -36.5 -7.8 -3.606 0.258 -1.687

O=CN(CCC(=O)O)Cc1ccc(Cl)cc1

Energy above the relaxed shape: 709.6 kJ/mol

atom Fx Fy Fz x y z
O1 100.4 -140.9 150.6 -1.203 -2.998 -1.566
C2 -271.1 25.5 -353.1 -0.349 -2.607 -0.746
N3 796.0 -568.8 881.8 -0.184 -1.246 -0.805
C4 -333.7 -408.1 -850.5 -0.869 -0.262 -1.316
C5 -300.0 -370.5 -79.6 -0.355 -0.140 -2.845
C6 0.0 -235.4 -548.2 0.974 0.448 -2.942
O7 234.5 237.6 348.8 1.535 0.973 -2.092
O8 -788.9 -335.5 187.3 1.601 0.278 -4.263
C9 291.1 646.6 20.6 0.821 -1.026 0.346
C10 112.9 -301.6 -294.7 0.350 0.151 1.444
C11 84.8 -304.7 -234.6 0.769 1.504 1.546
C12 -454.8 -333.0 325.2 0.247 2.327 2.394
C13 579.0 1186.8 -71.7 -0.891 1.754 3.338
Cl14 -12.6 42.5 18.8 -1.462 2.827 4.565
C15 -131.9 -1291.5 -213.0 -1.315 0.637 3.226
C16 -595.0 -47.9 415.5 -0.534 -0.330 2.249
H17 -146.4 123.3 -135.1 0.349 -3.255 -0.058
H18 -45.1 67.5 9.4 -1.889 -0.629 -1.417
H19 79.1 696.0 392.5 -0.736 0.573 -0.926
H20 33.7 37.2 19.1 -1.094 0.351 -3.492
H21 108.0 323.2 115.8 -0.510 -1.333 -3.291
H22 630.3 352.0 35.2 2.356 0.692 -4.251
H23 -169.2 -228.9 -23.5 1.762 -0.320 0.011
H24 -114.5 65.1 -86.4 1.288 -1.888 0.892
H25 91.0 83.3 -63.4 1.547 1.742 0.880
H26 113.8 446.5 95.2 0.701 3.197 2.412
H27 -13.2 70.5 -25.4 -1.965 0.082 3.906
H28 121.7 163.3 -36.8 -1.012 -1.380 2.269

C/[N+]([O-])=C/[N+](=O)[O-]

Energy above the relaxed shape: 46.2 kJ/mol

atom Fx Fy Fz x y z
C1 -238.3 -209.1 -125.2 -1.146 0.401 -1.124
N2 289.9 145.0 -171.0 0.027 0.432 -0.338
O3 -103.6 -77.7 90.6 0.891 1.298 -0.757
C4 -32.2 -125.1 159.7 0.235 -0.503 0.520
N5 -106.5 -187.9 181.3 1.374 -0.559 1.385
O6 222.1 290.3 -116.0 2.220 0.251 1.400
O7 -103.9 -69.9 -69.6 1.365 -1.462 2.241
H8 15.2 52.0 99.5 -0.909 0.133 -2.186
H9 77.5 131.0 -16.6 -1.848 -0.432 -0.782
H10 -35.8 37.0 -7.0 -1.594 1.371 -1.067
H11 15.6 14.4 -25.5 -0.544 -1.190 0.819

CC(=O)NC(=O)NC(F)(F)F

Energy above the relaxed shape: 24.6 kJ/mol

atom Fx Fy Fz x y z
C1 143.6 -37.8 101.2 -1.037 2.750 0.087
C2 -90.0 18.4 -40.6 -0.237 1.454 0.208
O3 32.1 4.8 15.1 0.756 1.339 0.891
N4 19.0 -12.3 26.2 -0.785 0.410 -0.511
C5 -88.9 13.2 -76.8 -0.345 -0.940 -0.555
O6 -26.9 -29.7 -19.4 -0.961 -1.722 -1.228
N7 126.4 294.2 176.5 0.757 -1.243 0.154
C8 -183.6 -225.4 -146.7 1.341 -2.483 0.234
F9 13.5 45.3 22.4 0.472 -3.433 0.663
F10 19.4 9.0 -74.8 1.758 -2.940 -0.942
F11 163.2 42.9 166.7 2.350 -2.475 1.013
H12 -47.6 -17.7 -18.8 -0.322 3.561 0.291
H13 -17.3 9.6 7.4 -1.787 2.733 0.870
H14 -35.2 20.0 -72.0 -1.496 2.837 -0.867
H15 56.5 -22.2 18.8 -1.663 0.565 -1.006
H16 -84.2 -112.1 -85.1 1.219 -0.450 0.691

C[S@](=O)/C=C/C=N/c1ccco1

Energy above the relaxed shape: 42.2 kJ/mol

atom Fx Fy Fz x y z
C1 135.2 42.5 -108.2 -0.176 -0.458 4.592
S2 -249.0 -52.7 34.9 0.086 -1.819 3.462
O3 204.7 -3.6 -19.4 1.499 -2.050 3.314
C4 29.3 1.3 53.6 -0.509 -1.011 2.009
C5 -22.3 23.4 -85.7 0.349 -0.865 1.005
C6 -98.7 94.9 -59.0 -0.073 -0.272 -0.240
N7 73.9 -31.0 21.5 0.742 -0.100 -1.220
C8 -40.3 83.7 -211.4 0.363 0.502 -2.365
C9 -388.7 1.9 296.5 1.065 0.755 -3.572
C10 -11.2 72.4 -157.7 0.140 1.346 -4.444
C11 -30.9 6.5 66.2 -1.052 1.441 -3.804
O12 38.2 -16.8 -25.2 -0.948 0.954 -2.529
H13 17.7 -38.7 97.0 0.161 -0.779 5.541
H14 -96.1 34.4 2.0 -1.201 -0.197 4.597
H15 -36.9 0.1 13.2 0.483 0.347 4.241
H16 -14.1 -3.4 4.2 -1.543 -0.706 1.965
H17 32.1 -19.7 17.9 1.372 -1.177 1.073
H18 58.9 -51.0 34.5 -1.111 0.131 -0.345
H19 343.5 -78.1 -70.9 2.017 0.480 -3.659
H20 -1.9 -40.3 78.0 0.305 1.720 -5.468
H21 56.4 -25.9 17.7 -2.024 1.852 -4.088

O=C(O)CCC(O)(O)[N+](=O)[O-]

Energy above the relaxed shape: 524.6 kJ/mol

atom Fx Fy Fz x y z
O1 -41.3 117.3 -172.9 -1.149 -1.376 -1.304
C2 45.6 -426.7 383.3 -0.901 -1.720 -0.216
O3 -25.7 95.1 -70.9 -1.451 -2.909 0.326
C4 -594.9 728.1 -298.3 0.105 -1.267 0.872
C5 -176.0 399.4 880.2 0.970 -0.188 0.131
C6 638.4 -350.5 -1465.2 0.256 1.193 -0.015
O7 193.7 148.5 131.0 -0.513 1.221 -1.435
O8 -1295.4 591.0 1420.6 -0.474 1.581 0.741
N9 417.3 -314.4 48.6 1.095 2.380 -0.416
O10 -133.3 273.5 11.4 0.736 3.456 -0.104
O11 50.7 60.9 -98.3 2.219 2.061 -0.773
H12 50.3 35.1 13.8 -2.148 -3.255 -0.264
H13 301.4 -477.8 241.7 0.451 -2.020 1.352
H14 255.5 -34.3 -240.7 -0.748 -0.865 1.758
H15 -16.5 -127.8 -47.3 1.776 0.228 0.801
H16 245.5 -202.2 -573.0 1.348 -0.498 -0.683
H17 -142.2 -219.9 -91.2 -0.849 0.376 -1.302
H18 227.0 -295.3 -73.0 -0.962 2.528 0.715